**Tautomeric equilibria (computed, isolated molecules, 298.15 K, from a machine-learned potential, ±0.4 kcal/mol)**

tautomer A,tautomer B,ΔH (A to B) (kcal/mol),ΔG (A to B) (kcal/mol)
OC=C1CNC(F)C1,O=CC1CNC(F)C1,-8.3,-8.3
C=CC=C(O)NCSC,C=CCC(=O)NCSC,-20.3,-21.0
C=CCC(O)=NCSC,C=CCC(=O)NCSC,-13.6,-13.9
CC#CC#CC=C(O)O,CC#CC#CCC(=O)O,-14.8,-14.9
O=CCC(O)=CO,O=C(C=CO)CO,-11.0,-10.5
O=CCC(=O)CO,O=C(C=CO)CO,-4.8,-3.5
O=CC(O)C=CO,O=C(C=CO)CO,-12.5,-12.4
OC=CC(O)=CO,O=C(C=CO)CO,-18.3,-17.4
[N-]=[N+]=CC(O)=CCN,[N-]=[N+]=CC(=O)CCN,-11.2,-11.4
CN=C(O)NC=CO,CNC(=O)NCC=O,-20.8,-21.6
CNC(O)=NC=CO,CNC(=O)NCC=O,-18.5,-19.1
CNC(O)=NCC=O,CNC(=O)NCC=O,-16.0,-17.0
CN=C(O)NCC=O,CNC(=O)NCC=O,-17.2,-17.5
CC(O)=C1CC1,CC(=O)C1CC1 (acetylcyclopropane),-23.0,-22.9
C=C(O)C1CC1,CC(=O)C1CC1 (acetylcyclopropane),-15.4,-15.8
N=c1cncc[nH]1,Nc1cnccn1,-14.2,-14.2
OC=CCC1CC1,O=CCCC1CC1,-8.7,-9.2
CC(C)=C1NC(=O)C1S,C=C(C)C1NC(=O)C1S,2.3,3.0
CC(C)=C1N=C(O)C1S,C=C(C)C1NC(=O)C1S,-13.4,-13.0
CC(C)C1=NC(=O)C1S,C=C(C)C1NC(=O)C1S,-5.1,-4.6
CC(C)C1=C(S)C(=O)N1,C=C(C)C1NC(=O)C1S,-9.8,-9.1
CN=C(O)C=CO,CNC(=O)CC=O,-15.5,-16.5
CNC(O)=CC=O,CNC(=O)CC=O,-3.1,-4.4
CNC(=O)C=CO,CNC(=O)CC=O,2.2,1.4
CN=C(O)CC=O,CNC(=O)CC=O,-14.2,-14.6